Geometry and vibrations of CC(=O)O/C=C/C=C\C=C/[C@H]1CO1, C10H12O3, calculated (gas phase, Å, at the energy minimum):

Vibrational wavenumbers, cm⁻¹: 22, 35, 52, 56, 70, 97, 136, 142, 159, 233, 283, 295, 345, 381, 432, 502, 542, 561, 597, 653, 724, 762, 811, 842, 848, 860, 916, 944, 952, 985, 1004, 1007, 1013, 1071, 1090, 1125, 1151, 1158, 1169, 1194, 1253, 1257, 1280, 1286, 1297, 1328, 1367, 1411, 1425, 1480, 1487, 1491, 1526, 1624, 1688, 1700, 1820, 3067, 3108, 3143, 3156, 3162, 3168, 3182, 3185, 3191, 3201, 3204, 3224
Zero-point energy: 125.7 kcal/mol
Entropy at 298.15 K (vibrations below 60 cm^-1 counted as 60): 504.0 J/(mol K)
Rotational constants (GHz): 4.154, 0.181, 0.176

25
CC(=O)O/C=C/C=C\C=C/[C@H]1CO1 C10H12O3
O -4.789 1.670 -0.758
C 0.544 -1.398 0.395
H -3.332 4.307 -1.677
H 2.575 -3.223 0.947
C -4.055 3.956 -0.946
C -2.307 0.846 -0.269
C -1.038 0.476 -0.071
H 5.295 -2.356 -0.272
H 0.627 -2.462 0.572
C -0.697 -0.905 0.189
H 4.739 -4.079 0.051
H -5.066 4.171 -1.271
H 3.847 -0.415 0.563
O -2.598 2.169 -0.509
C 3.008 -1.101 0.574
H -3.854 4.468 -0.007
H -1.528 -1.599 0.218
C 4.647 -3.025 0.281
H 1.672 0.449 0.244
H -0.267 1.233 -0.109
C -3.906 2.482 -0.740
C 1.765 -0.618 0.399
C 3.373 -2.509 0.793
O 4.500 -2.716 1.662
H -3.156 0.179 -0.258